Computed conformers (gas phase, atoms numbered as in the SMILES, hydrogens last, machine-learned potential, ±0.4 kJ/mol)

**C#CCCCCC(C)C**

{"conformer": "1", "shape": "C2-C3-C4-C5 64°; C3-C4-C5-C6 180°; C4-C5-C6-C7 177°; C5-C6-C7-C8 -175°", "relative_energy_kj_per_mol": 0.0}
{"conformer": "2", "shape": "C2-C3-C4-C5 -180°; C3-C4-C5-C6 180°; C4-C5-C6-C7 175°; C5-C6-C7-C8 -174°", "relative_energy_kj_per_mol": 0.5}
{"conformer": "3", "shape": "C2-C3-C4-C5 57°; C3-C4-C5-C6 61°; C4-C5-C6-C7 171°; C5-C6-C7-C8 -175°", "relative_energy_kj_per_mol": 0.5}
{"conformer": "4", "shape": "C2-C3-C4-C5 -64°; C3-C4-C5-C6 -178°; C4-C5-C6-C7 -59°; C5-C6-C7-C8 -179°", "relative_energy_kj_per_mol": 0.7}
{"conformer": "5", "shape": "C2-C3-C4-C5 180°; C3-C4-C5-C6 175°; C4-C5-C6-C7 59°; C5-C6-C7-C8 -179°", "relative_energy_kj_per_mol": 1.6}

**CC(=O)Nc1cnnc(S[C@H]2[C@H](S)C[C@H]2Br)c1**

{"conformer": "1", "shape": "C1-C2-N4-C5 177°; C2-N4-C5-C6 -177°; N8-C9-S10-C11 -1°; C9-S10-C11-C12 -178°; C11-C12-S13-H25 -55°", "relative_energy_kj_per_mol": 0.0}
{"conformer": "2", "shape": "C1-C2-N4-C5 -177°; C2-N4-C5-C6 180°; N8-C9-S10-C11 -11°; C9-S10-C11-C12 93°; C11-C12-S13-H25 33°", "relative_energy_kj_per_mol": 4.7}
{"conformer": "3", "shape": "C1-C2-N4-C5 178°; C2-N4-C5-C6 -1°; N8-C9-S10-C11 1°; C9-S10-C11-C12 -178°; C11-C12-S13-H25 81°", "relative_energy_kj_per_mol": 7.1}
{"conformer": "4", "shape": "C1-C2-N4-C5 -177°; C2-N4-C5-C6 1°; N8-C9-S10-C11 -1°; C9-S10-C11-C12 -177°; C11-C12-S13-H25 171°", "relative_energy_kj_per_mol": 8.9}
{"conformer": "5", "shape": "C1-C2-N4-C5 -178°; C2-N4-C5-C6 -179°; N8-C9-S10-C11 -12°; C9-S10-C11-C12 -179°; C11-C12-S13-H25 -167°", "relative_energy_kj_per_mol": 10.4}